# Electron affinities of radicals (computed, isolated molecules, 298.15 K, machine-learned potential, ±0.4 kcal/mol)

| radical | anion | electron affinity (kcal/mol) |
| --- | --- | --- |
| [NH]CCSCCN | [NH-]CCSCCN | 28.7 |
| N#C[CH]CCS | N#C[CH-]CCS | 39.2 |
| [CH2]S(=O)(=O)CN=NC | [CH2-]S(=O)(=O)CN=NC | 55.9 |
| N#CCCC[S] | N#CCCC[S-] | 57.7 |
| CN=N[CH]S(C)(=O)=O | CN=N[CH-]S(C)(=O)=O | 60.1 |